# Reaction enthalpies from bond strengths (calculated, gas phase, 298.15 K, bond dissociation enthalpies in kJ/mol, machine-learned potential, ±3 kJ/mol)

COCC(=O)C=CC(O)O + C -> COCC(C)=O + C=CC(O)O
Broken: C-C in COCC(=O)C=CC(O)O 401, C-H in C 438
Formed: C-C in COCC(C)=O 354, C-H in C=CC(O)O 467
ΔH = 839 - 821 = 18 kJ/mol

COCC(O)C=CC(=O)c1ccc(C#N)cc1 + Cl -> N#Cc1ccc(C(=O)C=CC(O)COCCl)cc1 + [H][H]
Broken: C-H in COCC(O)C=CC(=O)c1ccc(C#N)cc1 404, Cl-H in Cl 431
Formed: C-Cl in N#Cc1ccc(C(=O)C=CC(O)COCCl)cc1 346, H-H in [H][H] 435
ΔH = 835 - 781 = 54 kJ/mol

COc1ccc(C(=O)C=CC(O)OC(C)=O)cc1 + C -> COC(C)=O + COc1ccc(C(=O)C=CCO)cc1
Broken: O-C in COc1ccc(C(=O)C=CC(O)OC(C)=O)cc1 268, C-H in C 438
Formed: O-C in COC(C)=O 365, C-H in COc1ccc(C(=O)C=CCO)cc1 280
ΔH = 706 - 645 = 61 kJ/mol